Conformers (calculated, isolated molecules, atoms numbered as in the SMILES, hydrogens last, from a machine-learned potential, ±0.1 kcal/mol):

CC(C)C/C=N/CC#N:

conformer: shape | energy above the lowest (kcal/mol)
1: C1-C2-C4-C5 63°; C2-C4-C5-N6 -122°; C5-N6-C7-C8 119° | 0.00
2: C1-C2-C4-C5 167°; C2-C4-C5-N6 -9°; C5-N6-C7-C8 -121° | 0.09
3: C1-C2-C4-C5 70°; C2-C4-C5-N6 8°; C5-N6-C7-C8 -121° | 0.19
4: C1-C2-C4-C5 177°; C2-C4-C5-N6 -106°; C5-N6-C7-C8 -118° | 0.44
5: C1-C2-C4-C5 -61°; C2-C4-C5-N6 -111°; C5-N6-C7-C8 -116° | 0.67

CC(C)(C)[C@H](CN)NC(=O)c1ccccc1:

1: C1-C2-C5-C6 -66°; C2-C5-C6-N7 -84°; C5-C6-N7-H29 -158°; C2-C5-N8-C9 -102°; C5-N8-C9-O10 11° | 0.00
2: C1-C2-C5-C6 65°; C2-C5-C6-N7 175°; C5-C6-N7-H29 -58°; C2-C5-N8-C9 -118°; C5-N8-C9-O10 1° | 0.68
3: C1-C2-C5-C6 69°; C2-C5-C6-N7 -173°; C5-C6-N7-H29 -52°; C2-C5-N8-C9 -138°; C5-N8-C9-O10 10° | 1.25
4: C1-C2-C5-C6 179°; C2-C5-C6-N7 166°; C5-C6-N7-H29 174°; C2-C5-N8-C9 -99°; C5-N8-C9-O10 -2° | 1.61
5: C1-C2-C5-C6 -163°; C2-C5-C6-N7 -69°; C5-C6-N7-H29 -75°; C2-C5-N8-C9 -141°; C5-N8-C9-O10 1° | 2.12